# Vibrations, computed (isolated molecules, harmonic)

## CS/C=C\c1cccc(C(F)(F)F)c1, C10H9F3S

Vibrational wavenumbers, cm⁻¹: 9, 17, 55, 92, 126, 146, 160, 188, 222, 258, 325, 352, 403, 406, 474, 499, 539, 586, 625, 655, 687, 708, 726, 735, 753, 806, 818, 896, 923, 931, 951, 978, 999, 1004, 1016, 1099, 1124, 1177, 1194, 1198, 1213, 1240, 1335, 1351, 1356, 1364, 1399, 1464, 1479, 1490, 1531, 1630, 1643, 1661, 3053, 3147, 3153, 3155, 3174, 3193, 3199, 3210, 3217
Zero-point energy: 4.557 eV
Entropy at 298.15 K (vibrations below 60 cm^-1 counted as 60): 487.2 J/(mol K)
Rotational constants (GHz): 1.746, 0.239, 0.222

## CC(=O)c1cc(C=O)ccn1, C8H7NO2

Vibrational wavenumbers, cm⁻¹: 50, 88, 137, 146, 166, 227, 248, 327, 406, 432, 485, 505, 597, 619, 670, 754, 773, 866, 883, 939, 982, 1003, 1009, 1024, 1047, 1097, 1124, 1204, 1271, 1310, 1317, 1390, 1406, 1448, 1466, 1474, 1507, 1610, 1644, 1758, 1763, 2955, 3059, 3130, 3173, 3186, 3200, 3215
Zero-point energy: 3.663 eV
Entropy at 298.15 K (vibrations below 60 cm^-1 counted as 60): 411.5 J/(mol K)
Rotational constants (GHz): 2.598, 0.673, 0.536

## CSc1cc(-c2ccccc2)nc(C(C)C)n1, C14H16N2S

Vibrational wavenumbers, cm⁻¹: 17, 35, 53, 84, 94, 117, 121, 155, 185, 223, 227, 240, 248, 267, 283, 312, 365, 410, 429, 435, 472, 548, 619, 626, 634, 654, 690, 705, 742, 783, 819, 837, 859, 861, 874, 937, 941, 946, 979, 983, 989, 993, 1001, 1009, 1018, 1049, 1085, 1103, 1114, 1137, 1173, 1186, 1200, 1204, 1228, 1305, 1331, 1350, 1355, 1357, 1364, 1396, 1400, 1424, 1449, 1464, 1480, 1484, 1493, 1498, 1508, 1522, 1534, 1574, 1609, 1634, 1653, 3035, 3037, 3062, 3077, 3113, 3115, 3118, 3124, 3161, 3166, 3181, 3188, 3197, 3207, 3211, 3216
Zero-point energy: 7.358 eV
Entropy at 298.15 K (vibrations below 60 cm^-1 counted as 60): 544.5 J/(mol K)
Rotational constants (GHz): 0.647, 0.255, 0.192

## NCc1cnc(Cl)c(O)c1/C=C/[C@@H]1CCCN1, C12H16ClN3O

Vibrational wavenumbers, cm⁻¹: 24, 43, 49, 72, 83, 98, 118, 151, 186, 206, 252, 259, 281, 308, 330, 344, 373, 398, 463, 479, 490, 536, 569, 587, 619, 631, 641, 676, 720, 778, 785, 848, 871, 885, 906, 915, 926, 935, 966, 983, 1004, 1020, 1030, 1056, 1088, 1107, 1135, 1166, 1171, 1202, 1214, 1237, 1253, 1263, 1271, 1280, 1295, 1304, 1306, 1324, 1335, 1343, 1356, 1378, 1400, 1426, 1440, 1442, 1491, 1508, 1510, 1526, 1528, 1595, 1634, 1656, 1698, 2942, 2962, 3005, 3065, 3070, 3076, 3096, 3111, 3130, 3169, 3173, 3205, 3498, 3532, 3587, 3738
Zero-point energy: 7.448 eV
Entropy at 298.15 K (vibrations below 60 cm^-1 counted as 60): 545.9 J/(mol K)
Rotational constants (GHz): 0.637, 0.212, 0.168

## NCc1cnc(Cl)c(O)c1/C=C\[C@@H]1CCCN1, C12H16ClN3O

Vibrational wavenumbers, cm⁻¹: 29, 42, 64, 68, 79, 97, 125, 135, 195, 210, 245, 275, 296, 302, 338, 377, 386, 451, 480, 500, 518, 576, 592, 635, 636, 668, 697, 727, 750, 785, 806, 814, 852, 875, 909, 918, 923, 931, 978, 988, 996, 1019, 1027, 1034, 1085, 1094, 1117, 1127, 1165, 1188, 1206, 1222, 1246, 1271, 1280, 1283, 1292, 1296, 1322, 1326, 1342, 1366, 1371, 1381, 1425, 1438, 1457, 1480, 1496, 1503, 1508, 1521, 1524, 1582, 1626, 1654, 1705, 3004, 3027, 3048, 3064, 3073, 3076, 3107, 3120, 3133, 3140, 3160, 3168, 3176, 3470, 3494, 3583
Zero-point energy: 7.445 eV
Entropy at 298.15 K (vibrations below 60 cm^-1 counted as 60): 539.4 J/(mol K)
Rotational constants (GHz): 0.515, 0.334, 0.229

## c1cc(C[C@@H]2CCCSC2)ncc1OC[C@@H]1CCCCS1, C17H25NOS2

Vibrational wavenumbers, cm⁻¹: 10, 15, 25, 46, 49, 65, 114, 130, 152, 157, 186, 226, 253, 256, 281, 299, 323, 336, 350, 366, 378, 399, 408, 412, 442, 458, 474, 523, 533, 563, 598, 645, 679, 689, 722, 753, 764, 786, 803, 812, 830, 839, 847, 856, 886, 893, 897, 905, 930, 948, 962, 972, 979, 1005, 1017, 1034, 1043, 1057, 1069, 1070, 1088, 1103, 1107, 1124, 1127, 1136, 1157, 1163, 1191, 1212, 1249, 1253, 1255, 1259, 1271, 1280, 1282, 1289, 1298, 1306, 1308, 1329, 1331, 1334, 1359, 1364, 1378, 1383, 1386, 1389, 1397, 1397, 1412, 1419, 1462, 1470, 1476, 1480, 1483, 1486, 1490, 1496, 1497, 1509, 1529, 1614, 1643, 3004, 3015, 3022, 3028, 3030, 3032, 3035, 3036, 3040, 3042, 3063, 3064, 3073, 3078, 3078, 3081, 3087, 3093, 3105, 3106, 3107, 3134, 3172, 3182, 3202
Zero-point energy: 10.811 eV
Entropy at 298.15 K (vibrations below 60 cm^-1 counted as 60): 611.2 J/(mol K)
Rotational constants (GHz): 0.432, 0.138, 0.113